Calculated positions (Å), relaxed molecules. Atoms in the order of the SMILES, hydrogens last

CC(C)[C@@H]1C[C@H]1Br

atom x y z
C1 0.612 0.542 -1.717
C2 0.668 0.143 -0.247
C3 1.417 1.180 0.580
C4 -0.724 -0.056 0.303
C5 -0.959 -0.987 1.466
C6 -1.420 -1.357 0.091
Br7 -3.292 -1.372 -0.290
H8 0.082 1.489 -1.832
H9 1.614 0.668 -2.126
H10 0.091 -0.209 -2.310
H11 1.195 -0.813 -0.165
H12 0.909 2.144 0.529
H13 1.470 0.883 1.628
H14 2.433 1.317 0.210
H15 -1.360 0.821 0.272
H16 -0.111 -1.528 1.860
H17 -1.716 -0.718 2.188
H18 -0.910 -2.144 -0.443

Bonds of each atom but hydrogen, with their lengths:
C1: C2 1.524, H8 1.091, H9 1.090, H10 1.090
C2: C1 1.524, C3 1.523, C4 1.510, H11 1.095
C3: C2 1.523, H12 1.091, H13 1.091, H14 1.090
C4: C2 1.510, C5 1.508, C6 1.491, H15 1.084
C5: C4 1.508, C6 1.497, H16 1.080, H17 1.080
C6: C4 1.491, C5 1.497, Br7 1.910, H18 1.079
Br7: C6 1.910

C/N=C\c1ccccc1

atom x y z
C1 -1.359 -2.213 0.998
N2 -2.187 -1.453 0.078
C3 -1.734 -0.411 -0.495
C4 -0.414 0.252 -0.361
C5 0.191 0.749 -1.519
C6 1.424 1.385 -1.459
C7 2.056 1.560 -0.232
C8 1.447 1.100 0.930
C9 0.222 0.446 0.867
H10 -1.590 -3.267 0.865
H11 -1.627 -1.952 2.023
H12 -0.286 -2.059 0.866
H13 -2.404 0.062 -1.212
H14 -0.309 0.626 -2.471
H15 1.887 1.752 -2.364
H16 3.011 2.062 -0.181
H17 1.924 1.250 1.887
H18 -0.252 0.107 1.777

Bonds of each atom but hydrogen, with their lengths:
C1: N2 1.452, H10 1.087, H11 1.091, H12 1.092
N2: C1 1.452, C3 1.273
C3: N2 1.273, C4 1.483, H13 1.089
C4: C3 1.483, C5 1.398, C9 1.396
C5: C4 1.398, C6 1.389, H14 1.082
C6: C5 1.389, C7 1.391, H15 1.081
C7: C6 1.391, C8 1.390, H16 1.080
C8: C7 1.390, C9 1.390, H17 1.080
C9: C4 1.396, C8 1.390, H18 1.081

Double bond: N2=C3
Aromatic bonds: C4:C5, C4:C9, C5:C6, C6:C7, C7:C8, C8:C9

N2=C3 Z: C1 and C4 on the same side